## Isomers (computed, gas phase, 298.15 K)

### C4H9NO4SSi (±2 kJ/mol)

isomer                        enthalpy above the lowest of these (kJ/mol)
CS(=O)(=O)CC(=O)O/N=C\[SiH3]  0
CS(=O)(=O)/C=N/OC(=O)C[SiH3]  7

### C9H19NOSi (±0.9 kJ/mol)

isomer                       enthalpy above the lowest of these (kJ/mol)
CC(=O)/C=C/N(C)C[Si](C)(C)C  0
CC(=O)/C=C\N(C)C[Si](C)(C)C  16

### C7H6N2O3 (±0.9 kJ/mol)

isomer                            enthalpy above the lowest of these (kJ/mol)
N#CC[C@@H]1C(=O)NC(=O)[C@H]1C=O   0
N#CC[C@@H]1C(=O)NC(=O)[C@@H]1C=O  10

### C6H10O6S2 (±3 kJ/mol)

isomer                                       enthalpy above the lowest of these (kJ/mol)
CS(=O)(=O)[C@@H]1C[C@@H](S(C)(=O)=O)C(=O)O1  0
CS(=O)(=O)[C@@H]1COC(=O)[C@H]1S(C)(=O)=O     3
CS(=O)(=O)CC(=O)C(=O)CS(C)(=O)=O             56

### C7H9NOS (±0.8 kJ/mol)

isomer             enthalpy above the lowest of these (kJ/mol)
C=C(CO/C=C/C#N)SC  0
C=C(CO/C=C\C#N)SC  0

### C10H13FN6O3 (±1.3 kJ/mol)

isomer                                                        enthalpy above the lowest of these (kJ/mol)
NC(=O)[C@@H](C(=O)c1nnn[nH]1)[C@H]1CC[C@@H](C(N)=O)[C@@H]1F   0
NC(=O)[C@@H](C(=O)c1nnn[nH]1)[C@@H]1CC[C@H](C(N)=O)[C@H]1F    5
NC(=O)[C@@H](C(=O)c1nnn[nH]1)[C@@H]1CC[C@@H](C(N)=O)[C@@H]1F  7
NC(=O)[C@@H](C(=O)c1nnn[nH]1)[C@@H]1CC[C@@H](C(N)=O)[C@H]1F   16

### C16H20N4OS2 (±4 kJ/mol)

isomer                                                    enthalpy above the lowest of these (kJ/mol)
C[C@@H]1CC[C@@H](NC(=O)c2scc3cnncc23)[C@@H]2CNCS[C@@H]21  0
N[C@@H]1C[C@H]([C@@H](O)Nc2cnc(C/N=C/c3ccccc3)s2)CS1      3
C=Cc1cc([C@@H](N(C)C)n2ccc(C(=O)SC)n2)cnc1SC              79

### C12H12F2O2 (±1.1 kJ/mol)

isomer                      enthalpy above the lowest of these (kJ/mol)
O=C(/C=C/Cc1ccccc1)OCC(F)F  0
O=C(/C=C\Cc1ccccc1)OCC(F)F  6